## Calculated conformers of COC[C@@H]1[C@@H]2[C@H](c3ccc(OC)cc3)[C@H]12 (isolated molecules, atoms numbered as in the SMILES, hydrogens last, from a machine-learned potential, ±0.4 kJ/mol)

conformer: shape, energy above the lowest (kJ/mol)
1: C1-O2-C3-C4 -177°; O2-C3-C4-C5 141°; C5-C6-C7-C8 66°; C9-C10-O11-C12 -180°, 0.00
2: C1-O2-C3-C4 -178°; O2-C3-C4-C5 141°; C5-C6-C7-C8 66°; C9-C10-O11-C12 0°, 0.42
3: C1-O2-C3-C4 81°; O2-C3-C4-C5 -88°; C5-C6-C7-C8 55°; C9-C10-O11-C12 -179°, 2.66
4: C1-O2-C3-C4 80°; O2-C3-C4-C5 -88°; C5-C6-C7-C8 56°; C9-C10-O11-C12 0°, 2.79